Tautomers, calculated (isolated molecules, 298.15 K, ±1.5 kJ/mol)

tautomer A,tautomer B,ΔH (A to B) (kJ/mol),ΔG (A to B) (kJ/mol)
N=C(O)C1CSCS1,NC(=O)C1CSCS1,-55.2,-55.7
NC(O)=C1CSCS1,NC(=O)C1CSCS1,-95.8,-94.0
OC=C1CSCS1,O=CC1CSCS1,-23.9,-23.0